Effects of one substituent (calculated, isolated molecules, 298.15 K, machine-learned potential, ±2 kJ/mol)

Bond dissociation enthalpy:

| substituent | molecule | product | bond dissociation enthalpy (kJ/mol) |
| --- | --- | --- | --- |
| dimethylamino | CN(C)c1ccc(C(N)=O)cc1 | CN(C)c1[c]cc(C(N)=O)cc1 + [H] | 466 |
| methyl | Cc1ccc(C(N)=O)cc1 | Cc1[c]cc(C(N)=O)cc1 + [H] | 471 |
| aminomethyl | NCc1ccc(C(N)=O)cc1 | NCc1[c]cc(C(N)=O)cc1 + [H] | 471 |
| 4-nitrophenyl | NC(=O)c1ccc(-c2ccc([N+](=O)[O-])cc2)cc1 | NC(=O)c1c[c]c(-c2ccc([N+](=O)[O-])cc2)cc1 + [H] | 472 |
| benzyl | NC(=O)c1ccc(Cc2ccccc2)cc1 | NC(=O)c1c[c]c(Cc2ccccc2)cc1 + [H] | 472 |
| diazomethyl | [N-]=[N+]=Cc1ccc(C(N)=O)cc1 | [N-]=[N+]=Cc1[c]cc(C(N)=O)cc1 + [H] | 474 |
| cyanomethyl | N#CCc1ccc(C(N)=O)cc1 | N#CCc1[c]cc(C(N)=O)cc1 + [H] | 474 |
| formyl | NC(=O)c1ccc(C=O)cc1 | NC(=O)c1c[c]c(C=O)cc1 + [H] | 475 |
| acetoxy | CC(=O)Oc1ccc(C(N)=O)cc1 | CC(=O)Oc1[c]cc(C(N)=O)cc1 + [H] | 476 |
| methoxycarbonyl | COC(=O)c1ccc(C(N)=O)cc1 | COC(=O)c1[c]cc(C(N)=O)cc1 + [H] | 476 |
| carboxy | NC(=O)c1ccc(C(=O)O)cc1 | NC(=O)c1c[c]c(C(=O)O)cc1 + [H] | 477 |
| trifluoromethyl | NC(=O)c1ccc(C(F)(F)F)cc1 | NC(=O)c1c[c]c(C(F)(F)F)cc1 + [H] | 478 |
| methylsulfonyl | CS(=O)(=O)c1ccc(C(N)=O)cc1 | CS(=O)(=O)c1[c]cc(C(N)=O)cc1 + [H] | 479 |
| chloro | NC(=O)c1ccc(Cl)cc1 | NC(=O)c1c[c]c(Cl)cc1 + [H] | 480 |
| cyano | N#Cc1ccc(C(N)=O)cc1 | N#Cc1[c]cc(C(N)=O)cc1 + [H] | 480 |
| methylsulfonyloxy | CS(=O)(=O)Oc1ccc(C(N)=O)cc1 | CS(=O)(=O)Oc1[c]cc(C(N)=O)cc1 + [H] | 480 |
| phosphonooxy | NC(=O)c1ccc(OP(=O)(O)O)cc1 | NC(=O)c1c[c]c(OP(=O)(O)O)cc1 + [H] | 482 |

| substituent | molecule | product | bond dissociation enthalpy (kJ/mol) |
| --- | --- | --- | --- |
| 4-methoxyphenyl | COc1ccc(CCCc2cccs2)cc1 | [CH2]c1ccc(OC)cc1 + [CH2]Cc1cccs1 | 329 |
| silyl | [SiH3]CCCc1cccs1 | [CH2][SiH3] + [CH2]Cc1cccs1 | 364 |
| hydroxy | OCCCc1cccs1 | [CH2]O + [CH2]Cc1cccs1 | 366 |
| H | CCCc1cccs1 | [CH3] + [CH2]Cc1cccs1 | 377 |
| fluoromethyl | FCCCCc1cccs1 | [CH2]CF + [CH2]Cc1cccs1 | 380 |
| difluoromethyl | FC(F)CCCc1cccs1 | [CH2]C(F)F + [CH2]Cc1cccs1 | 388 |

Deprotonation enthalpy:

| substituent | molecule | product | deprotonation enthalpy (kJ/mol) |
| --- | --- | --- | --- |
| nitro | O=[N+]([O-])c1cc2cccc(Br)c2[nH]1 | O=[N+]([O-])c1cc2cccc(Br)c2[n-]1 | 1375 |
| acetoxy | CC(=O)Oc1cc2cccc(Br)c2[nH]1 | CC(=O)Oc1cc2cccc(Br)c2[n-]1 | 1398 |
| fluoro | Fc1cc2cccc(Br)c2[nH]1 | Fc1cc2cccc(Br)c2[n-]1 | 1399 |
| chloro | Clc1cc2cccc(Br)c2[nH]1 | Clc1cc2cccc(Br)c2[n-]1 | 1403 |
| formyl | O=Cc1cc2cccc(Br)c2[nH]1 | O=Cc1cc2cccc(Br)c2[n-]1 | 1406 |
| acetamido | CC(=O)Nc1cc2cccc(Br)c2[nH]1 | CC(=O)Nc1cc2cccc(Br)c2[n-]1 | 1410 |
| hydroxy | Oc1cc2cccc(Br)c2[nH]1 | Oc1cc2cccc(Br)c2[n-]1 | 1411 |
| acetyl | CC(=O)c1cc2cccc(Br)c2[nH]1 | CC(=O)c1cc2cccc(Br)c2[n-]1 | 1412 |
| hydroxymethyl | OCc1cc2cccc(Br)c2[nH]1 | OCc1cc2cccc(Br)c2[n-]1 | 1414 |
| phenyl | Brc1cccc2cc(-c3ccccc3)[nH]c12 | Brc1cccc2cc(-c3ccccc3)[n-]c12 | 1419 |
| ethynyl | C#Cc1cc2cccc(Br)c2[nH]1 | C#Cc1cc2cccc(Br)c2[n-]1 | 1421 |
| methylthio | CSc1cc2cccc(Br)c2[nH]1 | CSc1cc2cccc(Br)c2[n-]1 | 1423 |
| methoxy | COc1cc2cccc(Br)c2[nH]1 | COc1cc2cccc(Br)c2[n-]1 | 1424 |
| amino | Nc1cc2cccc(Br)c2[nH]1 | Nc1cc2cccc(Br)c2[n-]1 | 1432 |
| vinyl | C=Cc1cc2cccc(Br)c2[nH]1 | C=Cc1cc2cccc(Br)c2[n-]1 | 1432 |
| benzyl | Brc1cccc2cc(Cc3ccccc3)[nH]c12 | Brc1cccc2cc(Cc3ccccc3)[n-]c12 | 1432 |
| aminomethyl | NCc1cc2cccc(Br)c2[nH]1 | NCc1cc2cccc(Br)c2[n-]1 | 1434 |
| tert-butyl | CC(C)(C)c1cc2cccc(Br)c2[nH]1 | CC(C)(C)c1cc2cccc(Br)c2[n-]1 | 1436 |
| isopropyl | CC(C)c1cc2cccc(Br)c2[nH]1 | CC(C)c1cc2cccc(Br)c2[n-]1 | 1440 |
| methyl | Cc1cc2cccc(Br)c2[nH]1 | Cc1cc2cccc(Br)c2[n-]1 | 1446 |